# Vibrations (calculated, gas phase, harmonic)

## CCCC(=S)C(C)C, C7H14S

Harmonic vibrations (cm^-1): 7, 73, 91, 151, 220, 236, 247, 259, 271, 297, 348, 409, 543, 643, 713, 757, 875, 904, 915, 939, 980, 1021, 1061, 1090, 1096, 1132, 1171, 1212, 1241, 1287, 1315, 1342, 1349, 1378, 1395, 1396, 1418, 1418, 1484, 1491, 1496, 1501, 1506, 1507, 1515, 1518, 3015, 3030, 3035, 3037, 3037, 3039, 3075, 3106, 3113, 3116, 3116, 3120, 3123, 3127
Zero-point energy: 5.350 eV
Entropy at 298.15 K (vibrations below 60 cm^-1 counted as 60): 418.7 J/(mol K)
Rotational constants (GHz): 2.170, 1.027, 0.856

## Nc1ccc(/C=C\OCCCO)cc1, C11H15NO2

Harmonic vibrations (cm^-1): 18, 40, 64, 88, 107, 135, 143, 215, 274, 279, 296, 323, 381, 397, 419, 461, 477, 491, 512, 563, 631, 647, 702, 728, 757, 776, 831, 842, 853, 860, 918, 922, 932, 958, 989, 1002, 1032, 1068, 1095, 1118, 1136, 1148, 1151, 1201, 1228, 1229, 1256, 1284, 1302, 1309, 1338, 1359, 1383, 1396, 1414, 1445, 1453, 1469, 1472, 1514, 1527, 1558, 1623, 1656, 1673, 1707, 2990, 3008, 3042, 3060, 3097, 3099, 3163, 3166, 3174, 3183, 3187, 3221, 3565, 3667, 3801
Zero-point energy: 6.695 eV
Entropy at 298.15 K (vibrations below 60 cm^-1 counted as 60): 493.5 J/(mol K)
Rotational constants (GHz): 1.237, 0.351, 0.286

## CC(C)(CC=O)c1nc(/C=N/O)c(N)c(NN)n1, C10H16N6O2

Harmonic vibrations (cm^-1): 15, 53, 66, 104, 119, 131, 149, 150, 164, 173, 180, 210, 236, 254, 266, 283, 300, 305, 334, 343, 357, 378, 399, 402, 422, 439, 478, 513, 559, 613, 652, 696, 703, 710, 722, 755, 771, 815, 845, 862, 933, 960, 965, 976, 987, 998, 1008, 1024, 1049, 1058, 1183, 1188, 1196, 1234, 1256, 1268, 1281, 1298, 1308, 1364, 1373, 1390, 1397, 1411, 1422, 1435, 1446, 1464, 1476, 1490, 1497, 1506, 1514, 1526, 1606, 1633, 1657, 1678, 1709, 1782, 2910, 3022, 3027, 3040, 3071, 3106, 3114, 3120, 3148, 3149, 3461, 3508, 3545, 3570, 3619, 3837
Zero-point energy: 7.508 eV
Entropy at 298.15 K (vibrations below 60 cm^-1 counted as 60): 574.5 J/(mol K)
Rotational constants (GHz): 0.493, 0.332, 0.232

## C=C[C@H](O)C(=O)CC1CCC1, C9H14O2

Harmonic vibrations (cm^-1): 30, 47, 83, 94, 110, 171, 220, 297, 312, 325, 372, 428, 471, 527, 596, 620, 643, 750, 774, 798, 824, 909, 921, 938, 957, 963, 972, 987, 1019, 1028, 1055, 1079, 1128, 1157, 1202, 1204, 1226, 1247, 1259, 1262, 1273, 1282, 1299, 1320, 1347, 1367, 1412, 1424, 1448, 1456, 1484, 1492, 1519, 1691, 1765, 2963, 3020, 3046, 3051, 3057, 3071, 3083, 3115, 3125, 3136, 3156, 3170, 3260, 3698
Zero-point energy: 5.861 eV
Entropy at 298.15 K (vibrations below 60 cm^-1 counted as 60): 446.7 J/(mol K)
Rotational constants (GHz): 2.688, 0.512, 0.458

## O=C1C[C@H](Cc2ccccc2)CCN1C1CC1, C15H19NO

Harmonic vibrations (cm^-1): 30, 34, 47, 74, 88, 117, 158, 165, 216, 230, 252, 330, 352, 398, 411, 415, 450, 470, 506, 540, 580, 628, 630, 679, 704, 712, 763, 778, 830, 831, 835, 860, 877, 893, 927, 945, 958, 970, 988, 1005, 1018, 1030, 1040, 1050, 1060, 1074, 1075, 1099, 1114, 1127, 1145, 1172, 1179, 1181, 1198, 1199, 1201, 1225, 1235, 1267, 1279, 1292, 1300, 1331, 1338, 1352, 1361, 1367, 1391, 1405, 1410, 1461, 1467, 1472, 1486, 1491, 1494, 1514, 1532, 1533, 1632, 1654, 1732, 2988, 3003, 3023, 3024, 3031, 3072, 3088, 3090, 3110, 3132, 3147, 3164, 3165, 3169, 3185, 3194, 3207, 3236, 3258
Zero-point energy: 8.490 eV
Entropy at 298.15 K (vibrations below 60 cm^-1 counted as 60): 519.3 J/(mol K)
Rotational constants (GHz): 1.254, 0.201, 0.188

## CC(=O)Nc1cccc(-c2ccc(F)cc2)c1, C14H12FNO

Harmonic vibrations (cm^-1): 30, 40, 47, 59, 80, 92, 153, 211, 257, 262, 314, 344, 346, 406, 425, 448, 472, 524, 533, 540, 566, 601, 632, 647, 677, 708, 718, 735, 797, 830, 833, 854, 901, 910, 931, 963, 970, 981, 985, 1013, 1021, 1034, 1057, 1070, 1114, 1122, 1178, 1188, 1229, 1266, 1268, 1289, 1310, 1324, 1338, 1352, 1404, 1431, 1469, 1480, 1499, 1513, 1550, 1578, 1631, 1646, 1655, 1659, 1761, 3055, 3131, 3163, 3168, 3188, 3192, 3192, 3205, 3216, 3218, 3250, 3638
Zero-point energy: 6.192 eV
Entropy at 298.15 K (vibrations below 60 cm^-1 counted as 60): 515.5 J/(mol K)
Rotational constants (GHz): 0.908, 0.227, 0.185